Electron affinities of radicals (computed, isolated molecules, 298.15 K, ±0.02 eV)

| radical | anion | electron affinity (eV) |
| --- | --- | --- |
| [CH2]C(=O)C1COC(C=[N+]=[N-])C1 | [CH2-]C(=O)C1COC(C=[N+]=[N-])C1 | 2.268 |
| CC(=O)[C]1COC(C=[N+]=[N-])C1 | CC(=O)[C-]1COC(C=[N+]=[N-])C1 | 1.962 |
| [CH2]C(=O)C1COC(CN)C1 | [CH2-]C(=O)C1COC(CN)C1 | 2.280 |
| CC(=O)[C]1COC(CN)C1 | CC(=O)[C-]1COC(CN)C1 | 1.766 |
| CC(=O)C1COC(C[NH])C1 | CC(=O)C1COC(C[NH-])C1 | 1.282 |
| [CH2]C(=O)C1COC(CO)C1 | [CH2-]C(=O)C1COC(CO)C1 | 2.226 |
| CC(=O)[C]1COC(CO)C1 | CC(=O)[C-]1COC(CO)C1 | 1.809 |
| CC(=O)C1COC(C[O])C1 | CC(=O)C1COC(C[O-])C1 | 2.427 |
| [CH2]C(=O)C1COC(Cl)C1 | [CH2-]C(=O)C1COC(Cl)C1 | 2.374 |
| CC(=O)[C]1COC(Cl)C1 | CC(=O)[C-]1COC(Cl)C1 | 1.977 |
| [CH2]C(=O)C1COC(S(C)(=O)=O)C1 | [CH2-]C(=O)C1COC(S(C)(=O)=O)C1 | 2.594 |
| CC(=O)[C]1COC(S(C)(=O)=O)C1 | CC(=O)[C-]1COC(S(C)(=O)=O)C1 | 2.090 |
| CC(=O)C1CO[C](S(C)(=O)=O)C1 | CC(=O)C1CO[C-](S(C)(=O)=O)C1 | 1.846 |
| [CH2]S(=O)(=O)C1CC(C(C)=O)CO1 | [CH2-]S(=O)(=O)C1CC(C(C)=O)CO1 | 2.540 |
| [CH2]C(=O)NC1CC(C(C)(C)C)CO1 | [CH2-]C(=O)NC1CC(C(C)(C)C)CO1 | 1.750 |
| CC(=O)[N]C1CC(C(C)(C)C)CO1 | CC(=O)[N-]C1CC(C(C)(C)C)CO1 | 2.880 |
| [CH2]C(=O)NC1CC(C(C)=O)CO1 | [CH2-]C(=O)NC1CC(C(C)=O)CO1 | 1.850 |
| CC(=O)[N]C1CC(C(C)=O)CO1 | CC(=O)[N-]C1CC(C(C)=O)CO1 | 3.070 |
| CC(=O)NC1C[C](C(C)=O)CO1 | CC(=O)NC1C[C-](C(C)=O)CO1 | 2.145 |
| [CH2]C(=O)C1COC(NC(C)=O)C1 | [CH2-]C(=O)C1COC(NC(C)=O)C1 | 2.781 |
| [CH2]C(=O)NC1CC(C(C)C)CO1 | [CH2-]C(=O)NC1CC(C(C)C)CO1 | 1.746 |
| CC(=O)[N]C1CC(C(C)C)CO1 | CC(=O)[N-]C1CC(C(C)C)CO1 | 2.916 |
| [CH2]C(=O)NC1CC(C(F)(F)F)CO1 | [CH2-]C(=O)NC1CC(C(F)(F)F)CO1 | 2.046 |
| CC(=O)[N]C1CC(C(F)(F)F)CO1 | CC(=O)[N-]C1CC(C(F)(F)F)CO1 | 3.258 |
| [CH2]C(=O)NC1CC(C(N)=O)CO1 | [CH2-]C(=O)NC1CC(C(N)=O)CO1 | 2.317 |
| CC(=O)[N]C1CC(C(N)=O)CO1 | CC(=O)[N-]C1CC(C(N)=O)CO1 | 3.386 |
| CC(=O)NC1C[C](C(N)=O)CO1 | CC(=O)NC1C[C-](C(N)=O)CO1 | 1.920 |
| CC(=O)NC1CC(C([NH])=O)CO1 | CC(=O)NC1CC(C([NH-])=O)CO1 | 3.715 |
| [CH2]C(=O)NC1CC(C2CC2)CO1 | [CH2-]C(=O)NC1CC(C2CC2)CO1 | 1.675 |
| CC(=O)[N]C1CC(C2CC2)CO1 | CC(=O)[N-]C1CC(C2CC2)CO1 | 2.848 |
| [CH2]C(=O)NC1CC(C=O)CO1 | [CH2-]C(=O)NC1CC(C=O)CO1 | 2.007 |
| CC(=O)[N]C1CC(C=O)CO1 | CC(=O)[N-]C1CC(C=O)CO1 | 3.049 |
| CC(=O)NC1C[C](C=O)CO1 | CC(=O)NC1C[C-](C=O)CO1 | 2.269 |